Heats of reaction (calculated, isolated molecules, 298.15 K, from a machine-learned potential, ±0.03 eV):

{"reaction": "Cc1nc2ccc(CN)cc2[nH]1 + ClCl → Cc1nc2ccc(CN)c(Cl)c2[nH]1 + Cl", "reaction_enthalpy_ev": -1.330}
{"reaction": "COc1ccc(CC(O)=CCC(=O)O)cc1 + Cl → COc1ccc(CC(O)(Cl)CCC(=O)O)cc1", "reaction_enthalpy_ev": -0.741}
{"reaction": "Brc1cc(-c2ccccc2)on1 + Cl → Clc1cc(-c2ccccc2)on1 + Br", "reaction_enthalpy_ev": 0.045}